Conformers of CC(=O)[C@@]12CCN[C@@H]1C2, computed (isolated molecules, atoms numbered as in the SMILES, hydrogens last, machine-learned potential, ±0.4 kJ/mol)

conformer	shape	energy above the lowest (kJ/mol)
1	C1-C2-C4-C5 -4°	0.0
2	C1-C2-C4-C5 177°	1.1
3	C1-C2-C4-C5 -3°	1.5
4	C1-C2-C4-C5 0°	9.7